Isomers (computed, gas phase, 298.15 K, from a machine-learned potential, ±0.03 eV)

**C10H9N5O**

| isomer | ΔH relative to the lowest isomer listed (eV) |
| --- | --- |
| O=C(Nc1cccnc1)Nc1cnccn1 | 0.000 |
| CC(=O)c1cc(Nc2ccncn2)ncn1 | 0.175 |
| CC(=O)c1cnccc1/N=C/c1nnc[nH]1 | 1.450 |

**C9H7NO2**

| isomer | ΔH relative to the lowest isomer listed (eV) |
| --- | --- |
| Nc1cc(=O)c2ccccc2o1 | 0.000 |
| COC(=O)c1ccc(C#N)cc1 | 0.131 |
| Nc1ccc2cc(C=O)oc2c1 | 0.530 |
| N#Cc1ccc([C@@H]2O[C@@H]2O)cc1 | 1.433 |
| C#Cc1cncc(OC(C)=O)c1 | 1.858 |
| C#Cc1ccc(C(=O)OC)nc1 | 1.873 |
| C#Cc1ccnc(C(=O)OC)c1 | 1.890 |
| O=C(O)C1=C[C@@H]1c1ccncc1 | 2.297 |